Electron affinities of radicals, computed (isolated molecules, 298.15 K, machine-learned potential, ±0.6 kcal/mol):

radical,anion,electron affinity (kcal/mol)
N#Cc1ccc2ccc(C([O])=O)cc2n1,N#Cc1ccc2ccc(C(=O)[O-])cc2n1,93.9